A relaxed molecule: calculated positions (Å); atoms in the order of the SMILES, hydrogens last

# O=C(CC1CCC1)c1ccc(Cl)cc1

Bonds of each atom but hydrogen, with their lengths:
O1: C2 1.214
C2: O1 1.214, C3 1.513, C8 1.496
C3: C2 1.513, C4 1.510, H15 1.095, H16 1.095
C4: C3 1.510, C5 1.544, C7 1.547, H17 1.090
C5: C4 1.544, C6 1.545, H18 1.092, H19 1.086
C6: C5 1.545, C7 1.545, H20 1.088, H21 1.088
C7: C4 1.547, C6 1.545, H22 1.090, H23 1.088
C8: C2 1.496, C9 1.395, C14 1.396
C9: C8 1.395, C10 1.390, H24 1.079
C10: C9 1.390, C11 1.389, H25 1.079
C11: C10 1.389, Cl12 1.729, C13 1.390
Cl12: C11 1.729
C13: C11 1.390, C14 1.386, H26 1.080
C14: C8 1.396, C13 1.386, H27 1.080

Double bond: O1=C2
Aromatic bonds: C8:C9, C8:C14, C9:C10, C10:C11, C11:C13, C13:C14

27
O=C(CC1CCC1)c1ccc(Cl)cc1
O -0.285 -0.994 -1.581
C 0.007 -0.672 -0.447
C -0.749 0.421 0.277
C -1.818 1.061 -0.576
C -1.396 1.952 -1.764
C -2.576 2.887 -1.419
C -2.582 2.276 0.000
C 1.128 -1.358 0.267
C 1.476 -1.051 1.583
C 2.519 -1.718 2.214
C 3.213 -2.697 1.515
Cl 4.514 -3.530 2.292
C 2.885 -3.018 0.203
C 1.842 -2.346 -0.414
H -1.183 -0.006 1.187
H -0.032 1.178 0.611
H -2.521 0.304 -0.925
H -0.439 2.437 -1.561
H -1.362 1.494 -2.748
H -2.422 3.960 -1.509
H -3.472 2.609 -1.971
H -1.944 2.848 0.674
H -3.540 2.095 0.483
H 0.938 -0.291 2.129
H 2.793 -1.488 3.232
H 3.443 -3.782 -0.318
H 1.562 -2.575 -1.432